Geometry, computed (isolated molecules, Å, at the energy minimum)

30
C10H13ClN4OS
N 1.17 -1.03 3.79
H -1.82 2.69 -1.65
H 1.80 -2.04 -4.01
O 0.92 -2.33 -3.78
H 2.75 1.40 1.32
C -0.36 0.84 -0.12
C 0.76 -1.02 2.52
H -1.24 -2.42 -2.86
Cl 0.30 2.51 0.03
N 2.71 0.72 3.27
H 0.39 -1.15 -0.10
C 2.12 -0.15 4.09
C 1.27 -0.15 1.56
H -2.40 -0.81 -1.66
C -1.54 0.69 0.84
C 0.77 -0.16 0.15
H -1.35 1.19 1.79
C 2.28 0.70 2.00
S -3.01 1.40 0.03
C -2.15 1.66 -1.56
H -2.83 1.42 -2.38
H -1.72 -0.37 1.03
C -0.73 -1.51 -2.58
N 0.47 -1.26 -2.96
C -0.96 0.71 -1.53
H 0.00 -1.75 2.25
H -0.22 0.96 -2.29
H 2.46 -0.14 5.12
N -1.41 -0.65 -1.76
H 1.58 0.06 -0.55

Structure: O/N=C/N[C@H]1CSC[C@@]1(Cl)Cc1cncnc1

30
C10H13ClN4OS
Cl 0.61 -1.17 1.74
C 0.78 -1.30 -2.58
H 0.93 0.95 -0.09
C 2.76 -2.35 -2.84
H -1.93 -0.10 2.00
H 3.39 -3.02 -3.42
H -0.22 -1.09 -2.96
S -2.77 -0.86 -0.87
H -3.56 0.90 0.59
H -0.83 -2.30 -0.76
C -1.51 0.44 1.14
N -0.99 1.69 1.61
N 1.54 -2.12 -3.31
H -0.61 1.06 3.58
C -1.36 -1.67 -0.05
N 3.30 -1.84 -1.73
C -0.40 1.81 2.84
O 0.55 3.65 2.09
N 0.37 2.77 3.20
H -2.35 1.49 -0.55
C 2.52 -1.03 -1.02
C 0.33 0.18 -0.59
H -0.68 2.36 0.93
H 1.14 4.31 2.46
H 2.95 -0.60 -0.12
C 1.22 -0.72 -1.40
H -0.36 0.69 -1.26
C -2.62 0.67 0.11
H -1.71 -2.28 0.78
C -0.50 -0.53 0.48

Structure: O/N=C\N[C@H]1CSC[C@@]1(Cl)Cc1cncnc1

23
C6H12N2O2S
H 1.61 -1.67 2.26
H -1.83 2.44 -0.40
C 0.65 -1.34 1.86
O 0.30 2.85 -2.75
H 0.22 3.45 -3.50
C 0.91 -0.20 0.87
N -0.90 3.11 -2.05
C -0.07 -2.52 1.22
H -0.53 -1.15 -1.31
H 0.72 1.25 -1.31
C -1.14 -0.74 -0.51
N 0.00 1.45 -0.63
H -0.24 -3.31 1.95
H -0.99 0.73 1.04
C -0.96 2.34 -1.03
H 1.39 0.63 1.39
S -1.70 -2.06 0.59
H 2.62 -0.76 0.11
O 1.73 -0.63 -0.21
C -0.36 0.34 0.24
H 0.06 -0.96 2.69
H -2.04 -0.31 -0.95
H 0.52 -2.93 0.41

Structure: O/N=C\N[C@H]1CSCC[C@H]1O

20
C7H9N3O
N 1.76 1.79 -2.27
C 0.85 0.89 -2.17
H 0.94 0.73 0.50
H 1.10 -0.09 -2.58
C 0.35 -0.08 0.91
H -2.19 0.15 -1.13
N -1.47 -1.62 0.66
H 0.08 -2.12 3.60
C -1.13 -0.09 -1.16
C -1.17 -2.12 1.85
H -1.02 -0.91 -1.88
C -0.12 -1.67 2.64
C -0.72 -0.61 0.20
H -1.80 -2.94 2.20
H -0.53 1.93 -1.17
C 0.66 -0.62 2.16
N -0.39 1.05 -1.64
H 1.48 -0.23 2.73
O 1.28 2.98 -1.67
H 2.02 3.58 -1.80

Structure: O/N=C\NCc1ccccn1

15
C3H5N5O2
N -1.57 0.18 -0.73
H 0.72 0.47 2.25
N 2.76 -0.42 -1.07
H -0.33 1.39 1.17
C 1.29 0.44 0.21
H -2.49 0.60 -2.30
N 1.73 1.47 -0.45
O -2.52 -0.16 -1.72
N -0.66 -0.66 1.21
H -2.02 -1.71 -0.01
C 0.24 0.47 1.27
O 2.67 0.95 -1.28
H -0.26 -1.53 1.52
N 1.93 -0.72 -0.17
C -1.46 -0.78 0.10

Structure: O/N=C/NCc1nnon1

15
C3H5N5O2
C -0.59 0.37 -1.15
C -1.02 -1.04 0.77
H -1.03 0.96 0.81
N 2.87 1.08 -0.77
H -0.92 -1.90 0.12
H -1.17 -0.32 3.63
N -1.13 0.19 0.17
H -0.94 -0.43 -1.80
H -0.96 1.32 -1.56
N 1.65 -0.54 -1.71
N 1.67 1.38 -0.60
O 2.92 -0.13 -1.47
C 0.90 0.38 -1.18
O -1.19 -0.05 2.72
N -1.07 -1.28 2.02

Structure: O/N=C\NCc1nnon1